# Heats of reaction, computed (isolated molecules, 298.15 K, machine-learned potential, ±3 kJ/mol)

reaction,type,ΔH (kJ/mol),Gibbs energy of reaction (kJ/mol)
NCCOc1cccc(-c2ccccc2)c1 + methane (C) → CCOc1cccc(-c2ccccc2)c1 + methylamine (CN),exchange of groups with methane,20.2,11.1
NCCOc1cccc(Br)c1 + methane (C) → ethylamine (CCN) + COc1cccc(Br)c1,exchange of groups with methane,26.3,17.5
NCCOc1cccc(C(=O)O)c1 + chlorine (ClCl) → NCCOc1ccc(Cl)c(C(=O)O)c1 + hydrogen chloride (Cl),chlorination of the aromatic ring,-96.8,-94.1
NCCOc1cccc(C(F)(F)F)c1 + methane (C) → Cc1cccc(OCCN)c1 + fluoroform (FC(F)F),exchange of groups with methane,23.6,12.9
NCCOc1cccc(C(N)=O)c1 + nitric acid (O[N+](=O)[O-]) → NCCOc1ccc([N+](=O)[O-])c(C(N)=O)c1 + water (O),nitration of the aromatic ring with nitric acid,-103.6,-96.6
NCCOc1cccc(C2CC2)c1 + methane (C) → ethylamine (CCN) + COc1cccc(C2CC2)c1,exchange of groups with methane,26.4,17.4